Bonds broken and formed, computed (isolated molecules, 298.15 K, bond dissociation enthalpies in kJ/mol, from a machine-learned potential, ±2 kJ/mol):

CC(=O)N1CCC(CO)CC1=O + bromine, BrBr → CC(=O)N1CCC(Br)CC1=O + OCBr
Broken: C-C in CC(=O)N1CCC(CO)CC1=O 353.1, Br-Br in bromine, BrBr 192.5
Formed: C-Br in CC(=O)N1CCC(Br)CC1=O 286.9, C-Br in OCBr 287.5
ΔH = 545.6 - 574.4 = -28.8 kJ/mol